# Calculated enthalpies of isomers (isolated molecules, 298.15 K, ±0.2 kcal/mol)

## C9H9NO2

{"isomer": "C(=C\\c1ccco1)/C=N/[C@@H]1CO1", "relative_enthalpy_kcal_per_mol": 0.0}
{"isomer": "C(=C/c1ccco1)/C=N/[C@@H]1CO1", "relative_enthalpy_kcal_per_mol": 2.3}
{"isomer": "C(/C=C/c1ccco1)=N/[C@@H]1CO1", "relative_enthalpy_kcal_per_mol": 4.1}
{"isomer": "C(=C/c1ccco1)/C=N\\[C@@H]1CO1", "relative_enthalpy_kcal_per_mol": 6.9}

## C11H14N8O3S

{"isomer": "C#C[C@@]1([C@](C)(NS(=O)(=O)c2nc[nH]n2)c2nnno2)CCNC1", "relative_enthalpy_kcal_per_mol": 0.0}
{"isomer": "C#C[C@@]1([C@@](C)(NS(=O)(=O)c2nc[nH]n2)c2nnno2)CCNC1", "relative_enthalpy_kcal_per_mol": 1.2}

## C11H16N2S

{"isomer": "c1nc2c([nH]1)C[C@@H]1SCCC[C@H]1CC2", "relative_enthalpy_kcal_per_mol": 0.0}
{"isomer": "c1nc2c([nH]1)C[C@@H]1SCCC[C@@H]1CC2", "relative_enthalpy_kcal_per_mol": 1.0}

## C17H21N5O

{"isomer": "ON(/C=N/c1ccc2ccccc2n1)[C@@H]1CCC[C@@H]2NCN[C@@H]21", "relative_enthalpy_kcal_per_mol": 0.0}
{"isomer": "ON(/C=N/c1ccc2ccccc2n1)[C@@H]1CCC[C@H]2NCN[C@@H]12", "relative_enthalpy_kcal_per_mol": 0.1}
{"isomer": "ON(/C=N/c1ccc2ccccc2n1)[C@@H]1CCC[C@@H]2NCN[C@H]21", "relative_enthalpy_kcal_per_mol": 1.8}
{"isomer": "ON(/C=N/c1ccc2ccccc2n1)[C@@H]1CCC[C@H]2NCN[C@H]12", "relative_enthalpy_kcal_per_mol": 3.2}

## C8H15BO2

{"isomer": "C=C[C@@H](C)C[C@@H](C=C)B(O)O", "relative_enthalpy_kcal_per_mol": 0.0}
{"isomer": "C=C[C@@H](C)C[C@H](C=C)B(O)O", "relative_enthalpy_kcal_per_mol": 1.1}

## C9H13NO2

{"isomer": "CC#CCC(=O)O/N=C/C(C)C", "relative_enthalpy_kcal_per_mol": 0.0}
{"isomer": "CC#CCC(=O)O/N=C\\C(C)C", "relative_enthalpy_kcal_per_mol": 0.4}

## C6H9FOS

{"isomer": "C[S@@](=O)/C(=C/F)C1CC1", "relative_enthalpy_kcal_per_mol": 0.0}
{"isomer": "C[S@@](=O)/C(=C\\F)C1CC1", "relative_enthalpy_kcal_per_mol": 1.9}

## C8H14OS

{"isomer": "CC(=O)[C@H]1CC[C@H](S)CC1", "relative_enthalpy_kcal_per_mol": 0.0}
{"isomer": "CC(=O)[C@H]1CC[C@@H](S)CC1", "relative_enthalpy_kcal_per_mol": 1.2}